Tautomers, computed (gas phase, 298.15 K, ±0.3 to 0.9 kcal/mol)

tautomer A,tautomer B,ΔH (A to B) (kcal/mol),ΔG (A to B) (kcal/mol)
COCCC(=N)O,COCCC(N)=O,-12.6,-12.8
COCCC(=N)O,COCC=C(N)O,8.8,9.1
CC1(C(N)=O)CCCC(O)(S(=O)(=O)CS(N)(=O)=O)OC1Br,CC1(C(=N)O)CCCC(O)(S(=O)(=O)CS(N)(=O)=O)OC1Br,17.0,17.5
C=CCOc1cccc(C(C)=O)c1,C=CCOc1cccc(C(=C)O)c1,13.0,13.1
C=Cc1cccc(NC(=O)COC(C)=O)c1,C=Cc1cccc(N=C(O)COC(=C)O)c1,38.0,38.9
C=Cc1cccc(NC(=O)COC(C)=O)c1,C=Cc1cccc(N=C(O)COC(C)=O)c1,12.2,12.1
C=Cc1cccc(NC(=O)COC(C)=O)c1,C=Cc1cccc(NC(O)=COC(=C)O)c1,53.2,53.2
C=Cc1cccc(NC(=O)COC(C)=O)c1,C=Cc1cccc(NC(=O)COC(=C)O)c1,25.7,26.2
C=CC(N)C(=O)NCOC(C)=O,C=CC(=N)C(O)NCOC(C)=O,18.9,19.4
C=CC(N)C(=O)NCOC(C)=O,C=CC(=N)C(O)NCOC(=C)O,46.2,46.7
C=CC(N)C(=O)NCOC(C)=O,C=CC(N)C(O)=NCOC(=C)O,40.4,41.0
C=CC(N)C(=O)NCOC(C)=O,C=CC(N)C(O)=NCOC(C)=O,15.6,15.3
CCC1CC(C(F)(F)F)C(=O)O1,CCC1CC(C(F)(F)F)=C(O)O1,19.8,19.7
O=C(O)C(CC1CO1)c1ccco1,OC(O)=C(CC1CO1)c1ccco1,14.7,16.1
O=C(NCS)c1cccc(Cc2ccccc2)c1,OC(=NCS)c1cccc(Cc2ccccc2)c1,13.1,13.2
C=CCC(=O)N(C)CN,C=CC=C(O)N(C)CN,15.9,17.6
NC(=O)c1cccc2ccc(Cl)cc12,N=C(O)c1cccc2ccc(Cl)cc12,12.0,12.2
CCOC12CCCC1C([N+](=O)[O-])CN2C,CCOC12CCCC1C(=[N+]([O-])O)CN2C,10.3,9.9
CC(=O)NC1(N(C)C)OCSC1N(C)C,C=C(O)NC1(N(C)C)OCSC1N(C)C,23.5,24.4
CC(=O)NC1(N(C)C)OCSC1N(C)C,CC(O)=NC1(N(C)C)OCSC1N(C)C,9.9,10.9